# Calculated bonds broken and formed (gas phase, 298.15 K, bond dissociation enthalpies in kcal/mol, machine-learned potential, ±0.6 kcal/mol)

COCC(=O)OCC(C)=O + F -> CC(=O)CF + COCC(=O)O; broken C-O in COCC(=O)OCC(C)=O 83.4, F-H in F 136.3; formed C-F in CC(=O)CF 104.7, O-H in COCC(=O)O 110.5; ΔH 219.7 - 215.2 = 4.5 kcal/mol

C=CN1CCC(OC(C)=O)CC1=O + F -> CF + C=CN1CCC(OC=O)CC1=O; broken C-C in C=CN1CCC(OC(C)=O)CC1=O 94.6, F-H in F 136.3; formed C-F in CF 110.3, C-H in C=CN1CCC(OC=O)CC1=O 99.1; ΔH 230.9 - 209.4 = 21.5 kcal/mol

COC(=O)c1c[nH]c(=O)nc1N + OO -> Nc1nc(=O)[nH]cc1C(=O)O + COO; broken C-O in COC(=O)c1c[nH]c(=O)nc1N 100.1, O-O in OO 50.1; formed C-O in Nc1nc(=O)[nH]cc1C(=O)O 109.1, O-O in COO 44.1; ΔH 150.2 - 153.2 = -3.0 kcal/mol